Calculated isomers of C13H17F2NO2S2 (gas phase, 298.15 K, from a machine-learned potential, ±0.013 eV)

isomer	relative enthalpy (eV)
CO[C@@]1(O[C@H]2CCC[C@H](C(F)F)C2)CSc2nscc21	0.000
CO[C@@]1(O[C@@H]2CCC[C@H](C(F)F)C2)CSc2nscc21	0.015
CO[C@@]1(O[C@@H]2CCC[C@@H](C(F)F)C2)CSc2nscc21	0.093
CO[C@@]1(O[C@H]2CCC[C@@H](C(F)F)C2)CSc2nscc21	0.144